Conformers of C=CC/C(=N\C)Oc1ccccc1, calculated (isolated molecules, atoms numbered as in the SMILES, hydrogens last, from a machine-learned potential, ±0.4 kJ/mol)

conformer  shape                                                                   relative energy (kJ/mol)
1          C1-C2-C3-C4 -5°; C2-C3-C4-N5 82°; C3-C4-O7-C8 174°; C4-O7-C8-C9 83°     0.00
2          C1-C2-C3-C4 -4°; C2-C3-C4-N5 87°; C3-C4-O7-C8 173°; C4-O7-C8-C9 77°     0.85
3          C1-C2-C3-C4 121°; C2-C3-C4-N5 -94°; C3-C4-O7-C8 -174°; C4-O7-C8-C9 83°  1.34
4          C1-C2-C3-C4 -121°; C2-C3-C4-N5 96°; C3-C4-O7-C8 172°; C4-O7-C8-C9 114°  1.60